# Calculated conformers (gas phase, atoms numbered as in the SMILES, hydrogens last, from a machine-learned potential, ±0.4 kJ/mol)

## C[Si](C)(C)[C@H](O)[C@@H](O)Cc1ccc(N)cc1

| conformer | shape | ΔE (kJ/mol) |
| --- | --- | --- |
| 1 | C1-Si2-C5-O6 167°; Si2-C5-O6-H27 -71°; Si2-C5-C7-O8 61°; C5-C7-O8-H29 169°; C5-C7-C9-C10 -176° | 0.0 |
| 2 | C1-Si2-C5-O6 54°; Si2-C5-O6-H27 165°; Si2-C5-C7-O8 74°; C5-C7-O8-H29 32°; C5-C7-C9-C10 -55°; hydrogen bond O8-H···O6 2.09 Å | 0.1 |
| 3 | C1-Si2-C5-O6 84°; Si2-C5-O6-H27 -170°; Si2-C5-C7-O8 175°; C5-C7-O8-H29 -177°; C5-C7-C9-C10 -177°; hydrogen bond O6-H···O8 2.16 Å | 0.2 |
| 4 | C1-Si2-C5-O6 54°; Si2-C5-O6-H27 164°; Si2-C5-C7-O8 76°; C5-C7-O8-H29 31°; C5-C7-C9-C10 -55°; hydrogen bond O8-H···O6 2.08 Å | 0.2 |
| 5 | C1-Si2-C5-O6 52°; Si2-C5-O6-H27 46°; Si2-C5-C7-O8 59°; C5-C7-O8-H29 51°; C5-C7-C9-C10 63° | 6.1 |

## C[Si](C)(C)C[C@H](O)[C@@H](O)B(O)O

| conformer | shape | ΔE (kJ/mol) |
| --- | --- | --- |
| 1 | C1-Si2-C5-C6 -160°; Si2-C5-C6-O7 -52°; C5-C6-O7-H25 -74°; C5-C6-C8-O9 64°; C6-C8-O9-H27 -73°; hydrogen bond O12-H···O9 2.15 Å | 0.0 |
| 2 | C1-Si2-C5-C6 80°; Si2-C5-C6-O7 -53°; C5-C6-O7-H25 -69°; C5-C6-C8-O9 -63°; C6-C8-O9-H27 -69°; hydrogen bond O7-H···O12 2.11 Å; hydrogen bond O11-H···O9 2.15 Å | 0.6 |
| 3 | C1-Si2-C5-C6 81°; Si2-C5-C6-O7 -52°; C5-C6-O7-H25 -69°; C5-C6-C8-O9 62°; C6-C8-O9-H27 174°; hydrogen bond O11-H···O7 1.93 Å | 3.8 |

## C[Si](C)(C)C[C@H](O)[C@H](O)C#N

| conformer | shape | ΔE (kJ/mol) |
| --- | --- | --- |
| 1 | C1-Si2-C5-C6 163°; Si2-C5-C6-O7 -176°; C5-C6-O7-H24 -42°; C5-C6-C8-O9 177°; C6-C8-O9-H26 -41°; hydrogen bond O9-H···O7 2.16 Å | 0.0 |
| 2 | C1-Si2-C5-C6 -159°; Si2-C5-C6-O7 -54°; C5-C6-O7-H24 -174°; C5-C6-C8-O9 179°; C6-C8-O9-H26 -171° | 4.5 |
| 3 | C1-Si2-C5-C6 163°; Si2-C5-C6-O7 179°; C5-C6-O7-H24 43°; C5-C6-C8-O9 175°; C6-C8-O9-H26 -46°; hydrogen bond O9-H···O7 2.14 Å | 5.9 |
| 4 | C1-Si2-C5-C6 -71°; Si2-C5-C6-O7 -74°; C5-C6-O7-H24 53°; C5-C6-C8-O9 177°; C6-C8-O9-H26 -48°; hydrogen bond O9-H···O7 2.18 Å | 7.1 |
| 5 | C1-Si2-C5-C6 -40°; Si2-C5-C6-O7 -56°; C5-C6-O7-H24 -72°; C5-C6-C8-O9 63°; C6-C8-O9-H26 -73° | 7.3 |

## C[Si](C)(C)C[C@H](O)[C@@H](O)C#N

| conformer | shape | ΔE (kJ/mol) |
| --- | --- | --- |
| 1 | C1-Si2-C5-C6 81°; Si2-C5-C6-O7 -54°; C5-C6-O7-H24 167°; C5-C6-C8-O9 63°; C6-C8-O9-H26 44°; hydrogen bond O9-H···O7 2.29 Å | 0.0 |
| 2 | C1-Si2-C5-C6 -160°; Si2-C5-C6-O7 -56°; C5-C6-O7-H24 -175°; C5-C6-C8-O9 178°; C6-C8-O9-H26 -172° | 0.4 |
| 3 | C1-Si2-C5-C6 80°; Si2-C5-C6-O7 -54°; C5-C6-O7-H24 -169°; C5-C6-C8-O9 174°; C6-C8-O9-H26 78°; hydrogen bond O7-H···O9 2.25 Å | 1.6 |
| 4 | C1-Si2-C5-C6 -177°; Si2-C5-C6-O7 -162°; C5-C6-O7-H24 166°; C5-C6-C8-O9 63°; C6-C8-O9-H26 43°; hydrogen bond O9-H···O7 2.25 Å | 4.1 |
| 5 | C1-Si2-C5-C6 -72°; Si2-C5-C6-O7 -76°; C5-C6-O7-H24 60°; C5-C6-C8-O9 175°; C6-C8-O9-H26 -44°; hydrogen bond O9-H···O7 2.13 Å | 6.2 |

## C[Si](C)(C)C[C@H](O)[C@@H](O)C(F)(F)F

| conformer | shape | ΔE (kJ/mol) |
| --- | --- | --- |
| 1 | C1-Si2-C5-C6 -41°; Si2-C5-C6-O7 -54°; C5-C6-O7-H26 169°; C5-C6-C8-O9 74°; C6-C8-O9-H28 31°; hydrogen bond O9-H···O7 2.11 Å | 0.0 |
| 2 | C1-Si2-C5-C6 -160°; Si2-C5-C6-O7 -53°; C5-C6-O7-H26 -176°; C5-C6-C8-O9 179°; C6-C8-O9-H28 -175° | 3.2 |
| 3 | C1-Si2-C5-C6 -78°; Si2-C5-C6-O7 46°; C5-C6-O7-H26 -180°; C5-C6-C8-O9 -179°; C6-C8-O9-H28 -172° | 8.6 |
| 4 | C1-Si2-C5-C6 81°; Si2-C5-C6-O7 -50°; C5-C6-O7-H26 -77°; C5-C6-C8-O9 73°; C6-C8-O9-H28 -178°; hydrogen bond O7-H···O9 2.21 Å | 8.9 |
| 5 | C1-Si2-C5-C6 -58°; Si2-C5-C6-O7 -163°; C5-C6-O7-H26 37°; C5-C6-C8-O9 74°; C6-C8-O9-H28 41°; hydrogen bond O9-H···O7 2.08 Å | 10.0 |

## C[Si](C)(C)C[C@H](O)[C@H](O)Cc1ccccc1

| conformer | shape | ΔE (kJ/mol) |
| --- | --- | --- |
| 1 | C1-Si2-C5-C6 82°; Si2-C5-C6-O7 -57°; C5-C6-O7-H29 -174°; C5-C6-C8-O9 179°; C6-C8-O9-H31 -170°; hydrogen bond O7-H···O9 2.20 Å | 0.0 |
| 2 | C1-Si2-C5-C6 43°; Si2-C5-C6-O7 -174°; C5-C6-O7-H29 -175°; C5-C6-C8-O9 179°; C6-C8-O9-H31 -172°; hydrogen bond O7-H···O9 2.21 Å | 2.0 |
| 3 | C1-Si2-C5-C6 -161°; Si2-C5-C6-O7 -46°; C5-C6-O7-H29 -78°; C5-C6-C8-O9 64°; C6-C8-O9-H31 176°; hydrogen bond O7-H···O9 2.22 Å | 3.9 |
| 4 | C1-Si2-C5-C6 82°; Si2-C5-C6-O7 -55°; C5-C6-O7-H29 168°; C5-C6-C8-O9 61°; C6-C8-O9-H31 42°; hydrogen bond O9-H···O7 2.27 Å | 6.4 |
| 5 | C1-Si2-C5-C6 85°; Si2-C5-C6-O7 63°; C5-C6-O7-H29 -80°; C5-C6-C8-O9 69°; C6-C8-O9-H31 176°; hydrogen bond O7-H···O9 2.24 Å | 9.1 |